# Calculated geometry and vibrations (isolated molecules, Å, at the energy minimum)

## N#C[C@@H](O)c1ccccc1, C8H7NO

Frequencies (harmonic, cm-1): 6, 91, 189, 206, 274, 297, 389, 403, 408, 524, 600, 626, 652, 708, 764, 834, 860, 925, 954, 992, 1011, 1019, 1049, 1084, 1115, 1175, 1198, 1215, 1238, 1336, 1351, 1362, 1416, 1491, 1536, 1639, 1656, 2283, 3034, 3174, 3188, 3198, 3209, 3216, 3832
Zero-point energy: 82.5 kcal/mol
Entropy at 298.15 K (vibrations below 60 cm^-1 counted as 60): 385.3 J/(mol K)
Rotational constants (GHz): 2.668, 0.893, 0.820

17
N#C[C@@H](O)c1ccccc1 C8H7NO
C -0.8682 -0.7058 -2.3864
H 0.7681 2.4268 2.5029
C -0.7750 1.1645 1.7102
C 1.1845 0.1974 -0.0165
C -1.0901 0.1794 0.7811
H 2.5065 1.5619 0.9717
N -1.1829 -0.2374 -3.3960
H -2.0974 -0.2134 0.7292
H 1.9396 -0.1892 -0.6849
H -1.5367 1.5352 2.3809
C -0.1125 -0.3023 -0.0826
C 1.4984 1.1768 0.9177
C -0.4744 -1.3469 -1.1112
O 0.6317 -2.2019 -1.3097
C 0.5205 1.6633 1.7793
H 0.4317 -2.8028 -2.0316
H -1.3439 -1.9055 -0.7542

## C=C(C)[C@@H](CO)CC=O, C7H12O2

Frequencies (harmonic, cm-1): 64, 75, 84, 125, 176, 199, 226, 276, 342, 364, 423, 424, 479, 545, 596, 734, 747, 835, 929, 946, 977, 1003, 1021, 1062, 1081, 1089, 1108, 1138, 1210, 1216, 1266, 1316, 1351, 1366, 1376, 1420, 1423, 1434, 1459, 1474, 1493, 1508, 1521, 1695, 1781, 2920, 3004, 3034, 3037, 3043, 3093, 3097, 3113, 3131, 3140, 3230, 3792
Zero-point energy: 113.0 kcal/mol
Entropy at 298.15 K (vibrations below 60 cm^-1 counted as 60): 420.9 J/(mol K)
Rotational constants (GHz): 2.314, 1.098, 0.906

21
C=C(C)[C@@H](CO)CC=O C7H12O2
C 0.6418 -0.8441 -1.5295
H -1.9198 0.5087 -0.9894
H 2.6446 0.9450 -1.1445
H -1.6134 -0.7480 1.8263
H -0.0121 1.0302 1.3171
H 1.4527 -0.7778 -2.2511
H -1.2449 -1.6004 0.3180
H 0.7793 -1.0906 2.5942
C 0.7744 0.2234 -0.4821
H -0.3667 2.3442 -1.0787
C -1.5356 1.1110 -0.1587
C 0.2971 -1.6553 1.7747
O -1.1932 2.4100 -0.5907
H -2.3412 1.2314 0.5646
O 0.6979 -2.7532 1.4735
C -0.3602 0.3901 0.5021
H 1.9310 1.7847 0.3418
C -0.8335 -0.9463 1.0856
C 1.8381 1.0312 -0.4290
H -0.3035 -0.7583 -2.0679
H 0.6670 -1.8360 -1.0763

## COCSSCC(N)=O, C4H9NO2S2

Frequencies (harmonic, cm-1): 45, 56, 77, 93, 127, 172, 200, 218, 286, 386, 413, 430, 473, 506, 526, 546, 653, 683, 773, 874, 918, 925, 977, 1104, 1137, 1171, 1187, 1217, 1258, 1308, 1335, 1378, 1449, 1460, 1484, 1498, 1514, 1623, 1768, 3000, 3016, 3060, 3097, 3136, 3158, 3161, 3587, 3720
Zero-point energy: 87.5 kcal/mol
Entropy at 298.15 K (vibrations below 60 cm^-1 counted as 60): 443.7 J/(mol K)
Rotational constants (GHz): 1.501, 0.951, 0.721

18
COCSSCC(N)=O C4H9NO2S2
S 0.2841 -1.9822 0.7823
C -0.9440 -1.3910 -0.4140
H 0.7248 1.9255 -2.0789
H 0.1667 1.7255 -0.4089
C 1.0428 1.7452 -1.0575
H -2.0363 -1.4179 1.9249
H 2.9051 -0.7009 0.0243
H 2.8544 0.9981 0.5933
H -3.1008 -0.0674 1.7790
H -0.4440 -0.9176 -1.2521
O -2.2933 0.5697 -0.4865
C -1.9624 -0.4136 0.1462
S 1.0646 -0.2363 1.4836
H -1.4604 -2.2896 -0.7583
N -2.5094 -0.7508 1.3419
O 1.7150 0.4937 -1.0559
H 1.7211 2.5408 -0.7379
C 2.2720 0.1687 0.1746

## C[C@@](Cl)(CN)[C@@](O)(CNc1nncs1)c1nn[nH]n1, C8H13ClN8OS

Frequencies (harmonic, cm-1): 30, 39, 48, 53, 74, 128, 141, 150, 185, 204, 208, 235, 252, 270, 282, 325, 327, 348, 364, 377, 384, 440, 480, 489, 508, 535, 572, 602, 608, 633, 657, 676, 731, 736, 769, 786, 792, 798, 870, 888, 900, 918, 936, 978, 1038, 1054, 1059, 1069, 1084, 1088, 1126, 1137, 1149, 1189, 1202, 1218, 1254, 1263, 1277, 1301, 1344, 1366, 1368, 1389, 1411, 1421, 1439, 1462, 1470, 1473, 1485, 1495, 1500, 1513, 1519, 1586, 1645, 3060, 3061, 3065, 3116, 3135, 3153, 3193, 3245, 3526, 3559, 3610, 3627, 3656
Zero-point energy: 153.1 kcal/mol
Entropy at 298.15 K (vibrations below 60 cm^-1 counted as 60): 570.9 J/(mol K)
Rotational constants (GHz): 0.549, 0.218, 0.198

32
C[C@@](Cl)(CN)[C@@](O)(CNc1nncs1)c1nn[nH]n1 C8H13ClN8OS
O 0.9912 0.8073 -0.1919
N 1.4454 0.1170 2.4755
N -1.1162 3.2785 2.2738
H 2.9323 -0.4950 -4.8779
N -2.2469 3.0451 1.6423
C 2.0942 -0.7564 -4.2532
C -1.1294 0.3896 -1.1690
H -0.6182 0.0747 2.9629
H -0.9034 1.3091 -1.7123
N -2.2113 2.0343 0.7919
H 2.1096 -0.3918 3.0369
C -0.9550 1.6266 0.9256
H -1.2974 -1.6104 -1.7681
N 1.7164 -1.9760 -4.0499
H -2.1907 0.3997 -0.9430
Cl -2.0025 -1.4525 1.1412
H 0.1676 -1.4919 2.9815
H -3.0694 3.6051 1.7910
C 0.1314 -0.5351 2.4622
N 0.6443 -2.0590 -3.1985
C -0.3142 -0.8247 1.0175
N -0.2765 2.3826 1.8272
S 1.1729 0.4414 -3.4117
H 0.4746 -2.8017 1.0950
C -0.3342 0.4778 0.1502
H 1.5205 0.6948 0.6184
H 0.3422 -2.2114 -0.5607
H 1.6136 -1.5954 0.4807
H 1.3665 1.0602 2.8299
C 0.2408 -0.8834 -2.7962
N -0.8754 -0.7342 -2.0282
C 0.5771 -1.9250 0.4568

## C[C@@](Cl)(CN)[C@](O)(CNc1nncs1)c1nn[nH]n1, C8H13ClN8OS

Frequencies (harmonic, cm-1): 21, 32, 42, 56, 73, 100, 124, 146, 182, 212, 220, 226, 267, 275, 283, 298, 310, 322, 359, 366, 379, 436, 493, 505, 549, 583, 590, 606, 620, 654, 672, 694, 698, 736, 754, 782, 788, 801, 887, 899, 908, 927, 1002, 1024, 1034, 1051, 1061, 1073, 1091, 1115, 1140, 1152, 1165, 1193, 1206, 1229, 1241, 1250, 1262, 1282, 1327, 1352, 1356, 1365, 1417, 1430, 1449, 1468, 1474, 1491, 1492, 1503, 1506, 1514, 1531, 1577, 1648, 3026, 3034, 3055, 3087, 3108, 3136, 3147, 3247, 3503, 3517, 3573, 3603, 3655
Zero-point energy: 153.0 kcal/mol
Entropy at 298.15 K (vibrations below 60 cm^-1 counted as 60): 574.7 J/(mol K)
Rotational constants (GHz): 0.487, 0.210, 0.176

32
C[C@@](Cl)(CN)[C@](O)(CNc1nncs1)c1nn[nH]n1 C8H13ClN8OS
N 1.3852 1.9537 2.4150
S -3.8221 -1.0748 0.8265
H 2.3248 1.8112 -0.9038
C 0.8643 0.4328 -1.6232
H -1.6133 0.1582 -0.2307
H 2.4437 1.4531 -2.6256
C 0.6745 0.8632 0.8417
O 1.3162 -1.2952 0.0617
C -0.1210 1.4996 -2.0706
C -4.6658 -2.1861 1.8495
H -0.3917 -2.0326 1.3046
N 1.7084 0.9097 1.6706
N -1.1247 -1.3771 1.0724
N -2.5710 -2.7801 2.2787
N 0.2452 2.5326 2.1004
Cl 0.8309 -0.8869 -2.8589
N -3.9036 -2.9827 2.5246
H 0.2071 1.9193 -3.0195
H 4.1634 0.4570 -1.0490
C 0.5085 -0.1890 -0.2350
H -1.1083 -1.3422 -1.0488
H -1.1138 1.0810 -2.2139
H -0.1835 2.2949 -1.3293
N 3.2899 0.0092 -1.2860
H 3.4607 -0.6025 -2.0741
C -2.3680 -1.8134 1.4262
H 1.9478 2.2671 3.1879
C 2.2816 1.0079 -1.6406
H -5.7413 -2.2060 1.9077
H 2.2321 -1.0388 -0.1594
N -0.2234 1.8485 1.0889
C -0.9329 -0.6912 -0.1881